Calculated proton affinities (gas phase, 298.15 K, machine-learned potential, ±0.02 eV)

COC(=O)C#CCC(F)F

ion formed,atom,proton affinity (eV)
COC(=[OH+])C#CCC(F)F,O,8.563
C[OH+]C(=O)C#CCC(F)F,O,7.672

O=C(O)CC=NCC(=O)O

ion formed,atom,proton affinity (eV)
O=C(O)CC=[NH+]CC(=O)O,N,9.670
O=C(O)CC=NCC(O)=[OH+],O,8.859

CCCCc1cccc(CO)c1

ion formed,atom,proton affinity (eV)
CCCCc1cccc(C[OH2+])c1,O,8.389